# Conformers (computed, gas phase, atoms numbered as in the SMILES, hydrogens last, ±0.4 kJ/mol)

## C=C(C)/C=C/N(C)CS(C)(=O)=O

conformer	shape	ΔE (kJ/mol)
1	C1-C2-C4-C5 -180°; C4-C5-N6-C7 2°; C5-N6-C8-S9 -86°; N6-C8-S9-C10 60°	0.0
2	C1-C2-C4-C5 180°; C4-C5-N6-C7 171°; C5-N6-C8-S9 -108°; N6-C8-S9-C10 60°	5.6
3	C1-C2-C4-C5 179°; C4-C5-N6-C7 -4°; C5-N6-C8-S9 66°; N6-C8-S9-C10 47°	7.3
4	C1-C2-C4-C5 -35°; C4-C5-N6-C7 0°; C5-N6-C8-S9 -85°; N6-C8-S9-C10 61°	9.5
5	C1-C2-C4-C5 -179°; C4-C5-N6-C7 7°; C5-N6-C8-S9 -77°; N6-C8-S9-C10 -177°	9.9

## C=C(C)/C=C/N(C)Cc1ccco1

conformer	shape	ΔE (kJ/mol)
1	C1-C2-C4-C5 180°; C4-C5-N6-C7 -7°; C5-N6-C8-C9 77°; N6-C8-C9-C10 -21°	0.0
2	C1-C2-C4-C5 -179°; C4-C5-N6-C7 8°; C5-N6-C8-C9 -76°; N6-C8-C9-C10 95°	0.1
3	C1-C2-C4-C5 -180°; C4-C5-N6-C7 -153°; C5-N6-C8-C9 -79°; N6-C8-C9-C10 38°	4.3

## C=C(C)/C=C\N(C)Cc1ccco1

conformer	shape	ΔE (kJ/mol)
1	C1-C2-C4-C5 -39°; C4-C5-N6-C7 -175°; C5-N6-C8-C9 -50°; N6-C8-C9-C10 125°	0.0
2	C1-C2-C4-C5 -48°; C4-C5-N6-C7 -7°; C5-N6-C8-C9 -83°; N6-C8-C9-C10 26°	4.3
3	C1-C2-C4-C5 157°; C4-C5-N6-C7 164°; C5-N6-C8-C9 -70°; N6-C8-C9-C10 86°	5.3
4	C1-C2-C4-C5 162°; C4-C5-N6-C7 -70°; C5-N6-C8-C9 -67°; N6-C8-C9-C10 -18°	7.0